Calculated bonds broken and formed (gas phase, 298.15 K, bond dissociation enthalpies in kJ/mol, ±1.9 kJ/mol):

N#CC(=O)C1CC1 + F → FC1CC1 + N#CC=O: ΔH 105.4 kJ/mol
  broken: C-C in N#CC(=O)C1CC1 416.5, F-H in F 570.3
  formed: C-F in FC1CC1 501.2, C-H in N#CC=O 380.2